## Reaction energies, calculated (gas phase, 298.15 K, ±0.6 kcal/mol)

reaction: heat of reaction (kcal/mol) | Gibbs energy of reaction (kcal/mol)
C=CNC(C=C)C(=C)C + hydrogen, [H][H] ⇌ C=CC(NCC)C(=C)C: -24.6 | -16.4
C=CNC(C=C)C(=C)C + bromine, BrBr ⇌ C=CNC(C=C)C(C)(Br)CBr: -30.3 | -18.6
C=CNC(C=C)C(=C)C + chlorine, ClCl ⇌ C=CNC(Cl)(C=C)C(=C)C + hydrogen chloride, Cl: -32.2 | -31.6
C=CNC(C=C)C(=C)C + hydrogen bromide, Br ⇌ C=CNC(C=C)C(C)CBr: -14.9 | -4.3
C=CNC(C=C)C(=C)C + hydrogen, [H][H] ⇌ C=CNC(CC)C(=C)C: -30.8 | -22.6
C=CNC(C=C)C(=C)C + 1,3-butadiene, C=CC=C ⇌ C=CNC(C(=C)C)C1CC=CCC1: -39.9 | -25.7
C=CNC(C=C)C(=C)C + chlorine, ClCl ⇌ C=CNC(C=C)C(=C)CCl + hydrogen chloride, Cl: -27.3 | -27.1
C=CNC(C=C)C(=C)C + water, O ⇌ C=CC(NCCO)C(=C)C: -5.1 | 5.7
C=CNC(C=C)C(=O)OC + bromine, BrBr ⇌ C=CC(NC(Br)CBr)C(=O)OC: -27.9 | -16.4
C=CNC(C=C)C(=O)OC + hydrogen chloride, Cl ⇌ C=CC(NC(C)Cl)C(=O)OC: -16.9 | -6.3
C=CNC(C=C)C(=O)OC + water, O ⇌ C=CC(NCCO)C(=O)OC: -1.9 | 8.9
C=CNC(C=C)C(=O)OC + hydrogen, [H][H] ⇌ C=CNC(CC)C(=O)OC: -31.2 | -22.6
C=CNC(C=C)C(=O)OC + hydrogen bromide, Br ⇌ C=CNC(CCBr)C(=O)OC: -16.5 | -5.9
C=CNC(C=C)C(=O)OC + water, O ⇌ C=CNC(C=C)C(=O)O + methanol, CO: 5.2 | 4.1
C=CNC(C=C)C(=O)OC + methane, C ⇌ ethylene, C=C + C=CNC(C)C(=O)OC: 4.5 | 3.5
C=CNC(C=C)C(=O)OC + hydrogen, [H][H] ⇌ C=CC(NCC)C(=O)OC: -24.4 | -16.3
C=CNC(C=C)C(C)(C)C + water, O ⇌ C=CC(NCCO)C(C)(C)C: -5.3 | 5.8
C=CNC(C=C)C(C)(C)C + hydrogen chloride, Cl ⇌ C=CC(NC(C)Cl)C(C)(C)C: -19.0 | -8.3
C=CNC(C=C)C(C)(C)C + methane, C ⇌ propene, C=CC + C=CNCC(C)(C)C: 2.7 | 0.1
C=CNC(C=C)C(C)(C)C + water, O ⇌ C=CNC(CCO)C(C)(C)C: -8.3 | 3.6
C=CNC(C=C)C(C)(C)C + 1,3-butadiene, C=CC=C ⇌ C=CC(NC1CC=CCC1)C(C)(C)C: -36.3 | -21.5
C=CNC(C=C)C(C)(C)C + methane, C ⇌ C=CCNC=C + neopentane, CC(C)(C)C: 2.6 | 1.4
C=CNC(C=C)C(C)(C)C + hydrogen bromide, Br ⇌ C=CC(NCCBr)C(C)(C)C: -13.3 | -2.1
C=CNC(C=C)C(C)(C)C + chlorine, ClCl ⇌ C=CNC(Cl)(C=C)C(C)(C)C + hydrogen chloride, Cl: -32.6 | -31.6
C=CNC(C=C)C(C)=O + methane, C ⇌ C=CNC(C)C=C + acetaldehyde, CC=O: 10.3 | 7.9
C=CNC(C=C)C(C)=O + hydrogen chloride, Cl ⇌ C=CNC(CCCl)C(C)=O: -14.8 | -4.4
C=CNC(C=C)C(C)=O + hydrogen cyanide, C#N ⇌ C=CNC(C=C)C(C)(O)C#N: -11.0 | 0.5
C=CNC(C=C)C(C)=O + hydrogen, [H][H] ⇌ C=CNC(C=C)C(C)O: -13.7 | -4.6
C=CNC(C=C)C(C)=O + hydrogen, [H][H] ⇌ C=CC(NCC)C(C)=O: -23.8 | -15.6
C=CNC(C=C)C(C)=O + water, O ⇌ C=CNC(C=C)C(C)(O)O: -6.7 | 4.7
C=CNC(C=C)C(C)=O + bromine, BrBr ⇌ C=CC(NC(Br)CBr)C(C)=O: -27.6 | -16.7
C=CNC(C=C)C(C)=O + methane, C ⇌ propene, C=CC + C=CNCC(C)=O: 3.9 | 0.8
C=CNC(C=C)C(C)C + methane, C ⇌ C=CNC(C=C)CC + ethane, CC: 3.8 | 2.5
C=CNC(C=C)C(C)C + methane, C ⇌ C=CNC(C)C=C + propane, CCC: 3.8 | 1.9
C=CNC(C=C)C(C)C + 1,3-butadiene, C=CC=C ⇌ C=CNC(C(C)C)C1CC=CCC1: -38.9 | -23.7
C=CNC(C=C)C(C)C + hydrogen chloride, Cl ⇌ C=CC(NC(C)Cl)C(C)C: -17.8 | -7.2
C=CNC(C=C)C(C)C + hydrogen bromide, Br ⇌ C=CC(NCCBr)C(C)C: -12.8 | -2.2
C=CNC(C=C)C(C)C + 1,3-butadiene, C=CC=C ⇌ C=CC(NC1CC=CCC1)C(C)C: -35.8 | -21.2
C=CNC(C=C)C(C)C + hydrogen bromide, Br ⇌ C=CNC(CCBr)C(C)C: -17.3 | -6.7
C=CNC(C=C)C(C)C + hydrogen, [H][H] ⇌ C=CC(NCC)C(C)C: -24.5 | -16.5
C=CNC(C=C)C(F)F + hydrogen, [H][H] ⇌ C=CNC(CC)C(F)F: -32.0 | -23.8
C=CNC(C=C)C(F)F + hydrogen, [H][H] ⇌ C=CC(NCC)C(F)F: -26.0 | -18.3
C=CNC(C=C)C(F)F + methane, C ⇌ ethylene, C=C + C=CNC(C)C(F)F: 2.9 | 1.7
C=CNC(C=C)C(F)F + hydrogen chloride, Cl ⇌ C=CNC(CCCl)C(F)F: -16.6 | -6.2
C=CNC(C=C)C(F)F + chlorine, ClCl ⇌ C=CNC(C=C)C(F)(F)Cl + hydrogen chloride, Cl: -28.9 | -28.5
C=CNC(C=C)C(F)F + methane, C ⇌ C=CCNC=C + CC(F)F: 1.8 | -1.0
C=CNC(C=C)C(F)F + 1,3-butadiene, C=CC=C ⇌ C=CC(NC1CC=CCC1)C(F)F: -35.1 | -20.7
C=CNC(C=C)C(F)F + 1,3-butadiene, C=CC=C ⇌ C=CNC(C(F)F)C1CC=CCC1: -39.6 | -24.9
C=CNC(C=C)C1CC1 + water, O ⇌ C=CC(NC(C)O)C1CC1: -12.7 | -1.1
C=CNC(C=C)C1CC1 + hydrogen chloride, Cl ⇌ C=CNC(CCCl)C1CC1: -16.4 | -4.8
C=CNC(C=C)C1CC1 + hydrogen, [H][H] ⇌ C=CNC(C=C)C(C)C: -37.1 | -28.7
C=CNC(C=C)C1CC1 + methane, C ⇌ C=CCNC=C + methylcyclopropane, CC1CC1: 5.0 | 3.0
C=CNC(C=C)C1CC1 + hydrogen, [H][H] ⇌ C=CNC(C=C)CCC: -35.6 | -27.9
C=CNC(C=C)C1CC1 + bromine, BrBr ⇌ C=CNC(C(Br)CBr)C1CC1: -31.6 | -19.2
C=CNC(C=C)C1CC1 + chlorine, ClCl ⇌ C=CNC(C=C)C1(Cl)CC1 + hydrogen chloride, Cl: -30.0 | -28.8
C=CNC(C=C)C1CC1 + hydrogen, [H][H] ⇌ C=CNC(CC)C1CC1: -30.6 | -21.3
C=CNC(C=C)C1CCC1 + water, O ⇌ C=CC(NC(C)O)C1CCC1: -11.3 | 0.1
C=CNC(C=C)C1CCC1 + methane, C ⇌ ethylene, C=C + C=CNC(C)C1CCC1: 4.9 | 4.1
C=CNC(C=C)C1CCC1 + hydrogen, [H][H] ⇌ C=CC(NCC)C1CCC1: -26.0 | -17.5
C=CNC(C=C)C1CCC1 + hydrogen, [H][H] ⇌ C=CNC(C=C)CCCC: -33.3 | -26.3
C=CNC(C=C)C1CCC1 + hydrogen, [H][H] ⇌ C=CNC(CC)C1CCC1: -30.3 | -21.7
C=CNC(C=C)C1CCC1 + hydrogen bromide, Br ⇌ C=CC(NC(C)Br)C1CCC1: -18.8 | -7.7
C=CNC(C=C)C1CCC1 + hydrogen chloride, Cl ⇌ C=CNC(CCCl)C1CCC1: -15.8 | -4.6
C=CNC(C=C)C1CCC1 + 1,3-butadiene, C=CC=C ⇌ C=CC(NC1CC=CCC1)C1CCC1: -34.8 | -19.7
C=CNC(C=C)C1CO1 + 1,3-butadiene, C=CC=C ⇌ C=CC(NC1CC=CCC1)C1CO1: -35.1 | -20.6
C=CNC(C=C)C1CO1 + hydrogen bromide, Br ⇌ C=CC(NC(C)Br)C1CO1: -21.1 | -11.2
C=CNC(C=C)C1CO1 + hydrogen bromide, Br ⇌ C=CNC(C(C)Br)C1CO1: -19.1 | -8.9
C=CNC(C=C)C1CO1 + water, O ⇌ C=CC(NC(C)O)C1CO1: -11.9 | -1.2
C=CNC(C=C)C1CO1 + hydrogen, [H][H] ⇌ C=CNC(CC)C1CO1: -30.7 | -22.9
C=CNC(C=C)C1CO1 + hydrogen chloride, Cl ⇌ C=CC(NC(C)Cl)C1CO1: -17.3 | -7.4
C=CNC(C=C)C1CO1 + chlorine, ClCl ⇌ C=CNC(Cl)(C=C)C1CO1 + hydrogen chloride, Cl: -33.3 | -33.1
C=CNC(C=C)C1CO1 + methane, C ⇌ C=CCNC=C + methyloxirane, CC1CO1: 4.5 | 1.5
C=CNC(C=C)CC + hydrogen bromide, Br ⇌ C=CNC(CC)CCBr: -17.1 | -6.3
C=CNC(C=C)CC + hydrogen chloride, Cl ⇌ C=CC(CC)NC(C)Cl: -19.0 | -8.4
C=CNC(C=C)CC + chlorine, ClCl ⇌ C=CNC(C=C)CCCl + hydrogen chloride, Cl: -28.1 | -27.4
C=CNC(C=C)CC + 1,3-butadiene, C=CC=C ⇌ C=CC(CC)NC1CC=CCC1: -34.5 | -19.3
C=CNC(C=C)CC + bromine, BrBr ⇌ C=CNC(CC)C(Br)CBr: -30.7 | -19.1
C=CNC(C=C)CC + hydrogen bromide, Br ⇌ C=CNC(CC)C(C)Br: -20.6 | -9.4
C=CNC(C=C)CC + 1,3-butadiene, C=CC=C ⇌ C=CNC(CC)C1CC=CCC1: -39.2 | -24.2
C=CNC(C=C)CC + water, O ⇌ C=CC(CC)NCCO: -4.6 | 6.7
C=CNC(C=C)CC(C)=O + hydrogen chloride, Cl ⇌ C=CNC(CCCl)CC(C)=O: -15.1 | -5.0
C=CNC(C=C)CC(C)=O + bromine, BrBr ⇌ C=CC(CC(C)=O)NC(Br)CBr: -27.6 | -16.2
C=CNC(C=C)CC(C)=O + hydrogen cyanide, C#N ⇌ C=CNC(C=C)CC(C)(O)C#N: -11.7 | 0.7
C=CNC(C=C)CC(C)=O + water, O ⇌ C=CC(CC(C)=O)NC(C)O: -12.1 | -0.8
C=CNC(C=C)CC(C)=O + 1,3-butadiene, C=CC=C ⇌ C=CNC(CC(C)=O)C1CC=CCC1: -39.0 | -23.8
C=CNC(C=C)CC(C)=O + bromine, BrBr ⇌ C=CNC(CC(C)=O)C(Br)CBr: -28.6 | -16.3
C=CNC(C=C)CC(C)=O + methanol, CO ⇌ C=CNC(C=C)CC(C)(O)OC: -8.9 | 4.8
C=CNC(C=C)CC(C)=O + chlorine, ClCl ⇌ C=CNC(Cl)(C=C)CC(C)=O + hydrogen chloride, Cl: -34.0 | -33.0
C=CNC(C=C)CF + hydrogen, [H][H] ⇌ C=CC(CF)NCC: -23.7 | -16.1
C=CNC(C=C)CF + hydrogen chloride, Cl ⇌ C=CC(CF)NCCCl: -10.1 | 0.3
C=CNC(C=C)CF + 1,3-butadiene, C=CC=C ⇌ C=CNC(CF)C1CC=CCC1: -39.5 | -24.8
C=CNC(C=C)CF + methane, C ⇌ C=CCNC=C + CCF: 4.3 | 1.7
C=CNC(C=C)CF + hydrogen chloride, Cl ⇌ C=CNC(CF)CCCl: -14.3 | -4.0
C=CNC(C=C)CF + chlorine, ClCl ⇌ C=CNC(C=C)C(F)Cl + hydrogen chloride, Cl: -29.8 | -29.5
C=CNC(C=C)CF + hydrogen bromide, Br ⇌ C=CNC(CF)CCBr: -17.8 | -7.2
C=CNC(C=C)CF + bromine, BrBr ⇌ C=CNC(CF)C(Br)CBr: -27.9 | -16.8